Reaction energies, computed (isolated molecules, 298.15 K, ±3 kJ/mol)

reaction: heat of reaction (kJ/mol)
C#CCCC(=O)N=[N+]=[N-] + C#C ⇌ C#CCCC(=O)n1ccnn1: -251.0
C#CCCC(=O)N=[N+]=[N-] + C ⇌ C#CCC + CC(=O)N=[N+]=[N-]: 9.6
C#CCCC(=O)N=[N+]=[N-] + ClCl ⇌ C#CC(Cl)CC(=O)N=[N+]=[N-] + Cl: -106.3
C#CCCC(=O)N=[N+]=[N-] + C ⇌ C#C + CCCC(=O)N=[N+]=[N-]: 27.4
C#CCCC(=O)N=[N+]=[N-] + [H][H] ⇌ C#CCCC(N)=O + N#N: -347.4
C#CCCC(=O)N=[N+]=[N-] + [H][H] ⇌ C=CCCC(=O)N=[N+]=[N-]: -168.4
C#CCCC(=O)N=[N+]=[N-] + ClCl ⇌ C#CCC(Cl)C(=O)N=[N+]=[N-] + Cl: -104.8
C#CCCC(=O)N=[N+]=[N-] ⇌ C#CCCN=C=O + N#N: -226.5
C=C(C)CC(=O)N=[N+]=[N-] + C ⇌ C=C(C)C + CC(=O)N=[N+]=[N-]: 5.4
C=C(C)CC(=O)N=[N+]=[N-] + Cl ⇌ CC(CCl)CC(=O)N=[N+]=[N-]: -60.4
C=C(C)CC(=O)N=[N+]=[N-] + C#C ⇌ C=C(C)CC(=O)n1ccnn1: -252.0
C=C(C)CC(=O)N=[N+]=[N-] + O ⇌ CC(CO)CC(=O)N=[N+]=[N-]: -35.7
C=C(C)CC(=O)N=[N+]=[N-] + C=CC=C ⇌ CC1(CC(=O)N=[N+]=[N-])CC=CCC1: -163.0
C=C(C)CC(=O)N=[N+]=[N-] + ClCl ⇌ C=C(C)C(Cl)C(=O)N=[N+]=[N-] + Cl: -105.2
C=C(C)CC(=O)N=[N+]=[N-] + BrBr ⇌ CC(Br)(CBr)CC(=O)N=[N+]=[N-]: -119.7
C=C(C)CC(=O)N=[N+]=[N-] + [H][H] ⇌ CC(C)CC(=O)N=[N+]=[N-]: -123.4